Calculated conformers (isolated molecules, atoms numbered as in the SMILES, hydrogens last, machine-learned potential, ±0.1 kcal/mol):

N#Cc1ccc(/C=C\P)cc1:

conformer  shape                                energy above the lowest (kcal/mol)
1          C5-C6-C7-C8 148°; C7-C8-P9-H16 -40°  0.00
2          C5-C6-C7-C8 90°; C7-C8-P9-H16 47°    4.21

C=CC[C@@H]1COC(=O)[C@@H]1c1ccco1:

conformer  shape                                                     energy above the lowest (kcal/mol)
1          C1-C2-C3-C4 116°; C2-C3-C4-C5 -69°; C7-C9-C10-C11 -5°     0.00
2          C1-C2-C3-C4 -117°; C2-C3-C4-C5 -172°; C7-C9-C10-C11 124°  0.77
3          C1-C2-C3-C4 -115°; C2-C3-C4-C5 52°; C7-C9-C10-C11 0°      0.94
4          C1-C2-C3-C4 -111°; C2-C3-C4-C5 -68°; C7-C9-C10-C11 -3°    0.97
5          C1-C2-C3-C4 -5°; C2-C3-C4-C5 -72°; C7-C9-C10-C11 -3°      0.97

C=CC[C@@H]1COC(=O)[C@H]1c1ccco1:

conformer  shape                                                     energy above the lowest (kcal/mol)
1          C1-C2-C3-C4 118°; C2-C3-C4-C5 -61°; C7-C9-C10-C11 6°      0.00
2          C1-C2-C3-C4 117°; C2-C3-C4-C5 -69°; C7-C9-C10-C11 -7°     0.34
3          C1-C2-C3-C4 -114°; C2-C3-C4-C5 -60°; C7-C9-C10-C11 4°     0.56
4          C1-C2-C3-C4 7°; C2-C3-C4-C5 -177°; C7-C9-C10-C11 -13°     0.73
5          C1-C2-C3-C4 -125°; C2-C3-C4-C5 180°; C7-C9-C10-C11 -109°  0.82

CC(=O)CC[C@@H](C(=O)O)C(C)C:

conformer  shape                                                                                        energy above the lowest (kcal/mol)
1          C1-C2-C4-C5 -166°; C2-C4-C5-C6 67°; C4-C5-C6-C7 56°; C5-C6-C7-O8 66°; C6-C7-O9-H21 180°      0.00
2          C1-C2-C4-C5 -155°; C2-C4-C5-C6 83°; C4-C5-C6-C7 -60°; C5-C6-C7-O8 87°; C6-C7-O9-H21 173°     0.17
3          C1-C2-C4-C5 -176°; C2-C4-C5-C6 71°; C4-C5-C6-C7 69°; C5-C6-C7-O8 37°; C6-C7-O9-H21 -178°     0.45
4          C1-C2-C4-C5 -179°; C2-C4-C5-C6 175°; C4-C5-C6-C7 52°; C5-C6-C7-O8 -115°; C6-C7-O9-H21 -180°  0.85
5          C1-C2-C4-C5 -86°; C2-C4-C5-C6 -59°; C4-C5-C6-C7 81°; C5-C6-C7-O8 21°; C6-C7-O9-H21 -180°     1.02